**Bond lengths and angles of C=C/C=C(\C)C(=O)c1ccc(C)cc1, calculated (gas phase, atoms numbered as in the SMILES, hydrogens last)**

bond: length (Å)
C1=C2: 1.340
C2-C3: 1.451
C3=C4: 1.349
C4-C5: 1.498
C4-C6: 1.490
C6=O7: 1.221
C6-C8: 1.494
C8:C9: 1.396
C9:C10: 1.386
C10:C11: 1.397
C11-C12: 1.502
C11:C13: 1.393
C13:C14: 1.390
C14:C8: 1.395

angle: value (degrees)
C1-C2-C3: 122.1
C2-C3-C4: 126.6
C3-C4-C5: 125.3
C3-C4-C6: 119.9
C5-C4-C6: 114.5
C4-C6-O7: 119.3
C4-C6-C8: 121.0
O7-C6-C8: 119.6
C6-C8-C9: 118.0
C6-C8-C14: 122.9
C9-C8-C14: 119.0
C8-C9-C10: 120.4
C9-C10-C11: 120.9
C10-C11-C12: 120.7